Calculated conformers (gas phase, atoms numbered as in the SMILES, hydrogens last, ±0.1 kcal/mol)

**O=[N+]([O-])c1cccc([C@H]2CO2)c1**

conformer: shape, relative energy (kcal/mol)
1: O1-N2-C4-C5 1°; C7-C8-C9-C10 -51°, 0.00
2: O1-N2-C4-C5 -178°; C7-C8-C9-C10 131°, 0.24

**O=[N+]([O-])c1cccc(CF)c1**

1: O1-N2-C4-C5 1°; C7-C8-C9-F10 0°, 0.00
2: O1-N2-C4-C5 1°; C7-C8-C9-F10 180°, 0.34

**O=[N+]([O-])c1cccc(CO)c1**

1: O1-N2-C4-C5 -176°; C7-C8-C9-O10 40°; C8-C9-O10-H17 64°, 0.00
2: O1-N2-C4-C5 1°; C7-C8-C9-O10 -1°; C8-C9-O10-H17 180°, 0.31
3: O1-N2-C4-C5 -4°; C7-C8-C9-O10 -177°; C8-C9-O10-H17 -177°, 0.65

**O=[N+]([O-])c1cccc(S)c1**

1: O1-N2-C4-C5 -1°; C7-C8-S9-H14 180°, 0.00
2: O1-N2-C4-C5 -1°; C7-C8-S9-H14 -1°, 0.20

**O=[N+]([O-])c1cccc([SiH3])c1**

1: O1-N2-C4-C5 -179°, 0.00
2: O1-N2-C4-C5 0°, 0.01

**OB(O)c1cccc(-c2ccco2)c1**

1: H15-O1-B2-O3 0°; O1-B2-O3-H16 -180°; O1-B2-C4-C5 1°; C7-C8-C9-C10 3°, 0.00
2: H15-O1-B2-O3 0°; O1-B2-O3-H16 180°; O1-B2-C4-C5 179°; C7-C8-C9-C10 -173°, 0.03
3: H15-O1-B2-O3 -180°; O1-B2-O3-H16 0°; O1-B2-C4-C5 1°; C7-C8-C9-C10 2°, 0.42